# Reaction enthalpies from bond strengths, computed (gas phase, 298.15 K, bond dissociation enthalpies in kJ/mol, machine-learned potential, ±2 kJ/mol)

O=C(O)CCS(=O)(=O)O + O → OO + O=CCCS(=O)(=O)O: ΔH 381.1 kJ/mol
  broken: O-C in O=C(O)CCS(=O)(=O)O 471.5, O-H in O 496.4
  formed: O-O in OO 209.5, C-H in O=CCCS(=O)(=O)O 377.3